**Computed conformers of CO[C@@H](CO)C[SiH3] (gas phase, atoms numbered as in the SMILES, hydrogens last, machine-learned potential, ±0.1 kcal/mol)**

conformer,shape,ΔE (kcal/mol)
1,C1-O2-C3-C4 162°; O2-C3-C4-O5 -57°; C3-C4-O5-H14 50°; O2-C3-C6-Si7 -38°; hydrogen bond O5-H···O2 2.24 Å,0.00
2,C1-O2-C3-C4 162°; O2-C3-C4-O5 -56°; C3-C4-O5-H14 48°; O2-C3-C6-Si7 177°; hydrogen bond O5-H···O2 2.20 Å,0.29
3,C1-O2-C3-C4 169°; O2-C3-C4-O5 64°; C3-C4-O5-H14 -56°; O2-C3-C6-Si7 179°,0.92
4,C1-O2-C3-C4 77°; O2-C3-C4-O5 56°; C3-C4-O5-H14 -43°; O2-C3-C6-Si7 172°; hydrogen bond O5-H···O2 2.27 Å,1.23
5,C1-O2-C3-C4 -71°; O2-C3-C4-O5 -50°; C3-C4-O5-H14 35°; O2-C3-C6-Si7 160°; hydrogen bond O5-H···O2 2.19 Å,2.41